# Geometry (calculated, gas phase, Å, at the energy minimum)

34
C13H18O2S
H -1.121 2.398 1.760
C -1.198 2.680 0.719
C -0.060 -3.291 0.212
H 2.435 -1.095 -0.774
H 0.855 -2.688 -1.632
H -3.081 4.492 -1.436
H 0.232 -3.493 1.245
S 1.065 1.183 0.392
H 1.950 -3.534 -0.551
C -1.312 3.405 -1.975
H 1.650 -1.876 2.076
H -0.414 -4.235 -0.203
H 0.223 -0.311 -1.146
H 2.834 -0.671 1.600
H -0.417 -0.973 1.761
C -1.180 -2.257 0.195
C 1.146 -2.797 -0.582
C -2.283 3.855 -1.083
C 1.683 -1.455 -0.071
H -1.355 3.695 -3.014
H 3.117 -2.374 1.238
H -2.025 -2.595 0.795
C -0.280 2.592 -1.525
H 0.499 2.254 -2.194
C -2.225 3.498 0.260
C 0.518 -0.450 -0.100
O 1.085 1.265 1.826
O 2.244 1.488 -0.369
H -1.490 -0.163 0.634
C 2.354 -1.597 1.294
H -2.974 3.859 0.950
H -1.545 -2.139 -0.830
C -0.693 -0.904 0.708
C -0.238 2.232 -0.180
SMILES: C[C@H]1CCCC[C@H]1S(=O)(=O)c1ccccc1

34
C13H18O2S
H 1.485 -2.102 2.120
C -0.755 2.025 0.382
C 1.361 -1.877 1.060
C -0.014 4.002 2.163
H 1.414 4.599 0.674
H -2.203 1.421 1.835
H -0.690 -2.471 -3.377
H 0.124 -3.594 0.697
C -0.321 -1.753 -1.389
H -1.542 3.208 3.446
H 1.704 -2.424 -1.637
H 0.547 0.080 1.441
H 2.315 -1.473 0.707
C 0.276 -0.820 0.890
C -1.036 3.118 2.496
H 0.503 -3.698 -1.744
H -0.667 -1.186 1.307
H 1.827 -3.868 0.365
H -1.389 -0.877 -3.082
H -1.248 -2.138 -0.954
O -1.111 1.340 -2.079
C 0.778 -2.800 -1.188
C 0.055 -0.493 -0.588
C 1.023 -3.136 0.276
H 0.275 4.776 2.859
H 0.953 -0.036 -1.017
O -2.460 0.197 -0.323
C 0.631 3.902 0.933
H 0.345 -1.042 -3.323
C -0.533 -1.514 -2.879
C -1.410 2.118 1.605
C 0.257 2.913 0.031
H 0.723 2.838 -0.941
S -1.218 0.765 -0.768
SMILES: C[C@H]1CCCC[C@@H]1S(=O)(=O)c1ccccc1

51
C21H27ClN2
H 0.496 3.198 -3.078
H 2.631 2.412 -1.320
H -1.028 1.444 -3.879
H 1.273 1.630 -3.035
H -3.558 0.904 -0.402
C 0.757 2.371 -2.421
C -2.639 0.490 -2.899
H -2.885 0.125 -3.899
C -0.034 1.078 -0.523
H -1.542 -1.273 0.149
N 4.172 -2.062 3.293
H -0.557 -0.028 -3.074
H -3.241 1.388 -2.750
H 3.371 0.363 -0.411
H 1.418 -0.010 -1.726
N 3.763 -2.896 4.204
C -3.074 -0.579 -1.904
H 1.681 3.868 -1.128
H 0.558 -3.389 3.236
H -3.108 0.230 2.285
C -2.054 -0.368 0.491
Cl -1.646 3.100 -1.470
C 2.989 -0.318 0.338
C 1.566 -2.996 3.221
C -0.519 1.722 -1.861
H -2.393 -1.436 -1.955
H -4.081 -0.722 -0.036
H -3.247 -1.490 1.923
C 1.613 2.786 -1.216
H -4.039 -0.951 -2.253
H 0.130 -1.982 1.129
C 3.317 -1.656 2.312
H 4.844 -0.440 1.411
H -1.628 1.711 0.759
C -3.249 -0.145 -0.445
C 3.813 -0.755 1.337
C -2.566 -0.639 1.907
H 0.300 2.935 0.498
C 0.769 -0.208 -0.872
C -1.061 0.795 0.579
H 2.241 -4.045 4.968
C -1.165 0.873 -2.957
C 0.910 2.179 0.005
C 1.150 -1.624 1.179
H -1.744 -0.841 2.594
H -0.464 0.636 1.483
C 2.484 -3.357 4.172
H 0.071 -0.985 -1.184
C 1.630 -0.738 0.246
C 1.978 -2.096 2.226
H 1.600 1.789 0.751
SMILES: C[C@H]1CCCC[C@]2(Cl)CCC[C@@]2(Cc2ccc3nnccc3c2)C1

51
C21H27ClN2
C -0.664 -0.902 2.187
H -0.078 -4.521 -0.362
C -0.141 -3.478 -0.049
H -2.595 -2.227 0.273
C -2.102 -1.780 -0.590
H 0.903 1.883 2.595
H 1.074 1.349 -4.124
C 3.076 5.044 -2.122
H 1.545 -0.089 1.130
C -0.613 -0.066 0.873
H -3.604 -2.599 -1.929
C -0.592 -3.457 1.415
H -2.709 -1.235 -2.600
C 1.888 2.743 -2.707
C -0.051 -2.300 2.252
C -1.674 -0.360 -0.199
H -2.589 0.138 0.124
H -1.550 -3.515 -1.654
C -1.023 -2.747 -1.085
C 1.207 0.848 -0.733
H 1.084 -0.308 3.293
H -0.389 -2.238 -1.817
H 0.970 -1.167 -0.121
H -1.367 0.168 -1.108
H -0.608 2.076 3.455
N 2.185 3.627 -3.703
H -3.955 -0.957 -1.383
C 1.833 2.019 -0.376
C -0.086 1.447 2.738
C 1.268 1.525 -3.076
H 2.070 2.216 0.662
H 3.079 4.483 -0.056
H 0.887 -3.114 -0.089
H 3.556 6.001 -1.986
C -0.853 1.356 1.416
H -0.569 2.121 0.696
N 2.764 4.755 -3.415
C 0.037 -0.006 3.228
H -0.400 -0.167 4.210
C -3.158 -1.635 -1.687
Cl -2.407 -1.041 2.710
H 1.016 -2.190 2.037
C 0.944 0.609 -2.112
C 0.834 -0.176 0.306
C 2.180 2.987 -1.348
C 2.812 4.210 -1.068
H -0.207 -4.365 1.884
H -0.115 -2.586 3.304
H 0.485 -0.327 -2.400
H -1.677 -3.517 1.504
H -1.920 1.468 1.607
SMILES: C[C@H]1CCCC[C@@]2(Cl)CCC[C@]2(Cc2ccc3nnccc3c2)C1

51
C21H27ClN2
H 3.490 -0.565 -1.089
C -1.084 3.824 -0.645
C 2.984 0.399 -1.110
H -0.140 4.444 -2.450
H 2.381 -2.503 -0.359
H 2.063 -0.217 0.798
C -1.367 -3.510 3.201
C -0.496 1.054 0.264
C -1.005 -4.405 4.173
H -2.447 3.077 0.840
C 0.854 2.649 -1.986
H -0.054 1.968 0.660
H -3.965 0.878 -0.144
H 2.802 -4.072 1.511
H 2.083 -0.384 -2.925
H 1.480 2.944 -1.138
H 3.754 1.160 -0.996
N 1.126 -4.706 3.357
C 0.842 -3.824 2.357
N 0.221 -4.990 4.247
H 2.006 1.497 0.478
H -0.308 3.894 0.121
H -0.619 0.401 1.133
C -2.191 2.868 -0.204
H -2.892 -0.506 0.009
C 2.203 0.573 -2.421
H 2.685 1.244 -3.129
H 1.410 2.931 -2.882
C 0.542 0.398 -0.654
H -2.355 -3.071 3.182
H 0.726 -1.465 -1.764
C -2.999 0.553 0.245
C -0.629 -2.282 1.157
H -1.159 3.052 -2.671
C 1.612 -2.691 0.379
H -1.831 1.161 -1.419
H -1.519 4.823 -0.706
H -0.891 -1.106 -1.227
C -0.409 -3.183 2.229
C -1.867 1.382 -0.352
H -3.091 3.077 -0.789
C -0.430 3.497 -1.992
H -1.599 -1.812 1.068
C 0.815 1.110 -2.022
C 0.360 -2.023 0.240
C 1.856 -3.561 1.404
H -3.023 0.659 1.332
Cl -0.323 0.630 -3.354
H -1.688 -4.707 4.954
C 0.154 -1.083 -0.918
C 1.932 0.518 0.005
SMILES: C[C@H]1CCCC[C@@]2(Cl)CCC[C@@]2(Cc2ccc3nnccc3c2)C1

50
C16H31BO2
H -0.735 0.256 -3.014
C -0.113 -0.402 -0.099
H -2.887 0.323 0.311
H 3.138 1.666 -0.387
H 1.034 1.893 1.748
H -0.915 -2.845 1.079
H -1.144 1.422 1.741
C 1.372 -0.616 0.249
O -3.348 1.225 -2.064
C -1.100 -0.664 1.089
H -1.013 -2.936 -2.541
H -1.204 1.544 -0.407
H 1.730 3.543 -1.339
H 3.581 -1.548 1.464
B -2.691 0.044 -2.246
H -3.190 -0.911 1.521
C 0.601 1.760 -1.535
C 2.083 0.026 1.443
H 0.210 -2.039 2.170
H 1.340 1.127 -2.038
C -0.495 0.893 -0.920
H 1.634 -0.342 2.368
C -0.800 -2.007 1.763
C 2.036 1.556 1.489
C -1.025 0.427 2.168
H 2.680 1.865 2.316
H 3.060 3.160 0.503
C 2.470 2.288 0.214
C -2.573 -0.662 0.655
O -3.425 -1.010 -2.727
H 4.070 -0.079 2.315
H -2.905 -1.808 -2.824
H 0.591 3.307 -0.036
C 1.322 2.787 -0.663
H -0.234 -3.336 -1.028
H -2.806 -1.387 -0.118
H 1.515 -1.699 0.338
C -0.392 -1.215 -1.419
H 1.943 -0.337 -0.642
C -0.931 -2.636 -1.492
H -0.103 0.401 2.738
H -1.846 0.276 2.872
H 0.576 -1.257 -1.924
C 3.533 -0.458 1.445
H -1.900 -2.782 -1.021
H -1.494 -2.159 2.592
C -1.138 0.003 -2.023
H 4.063 -0.122 0.552
H 0.101 2.314 -2.335
H -4.275 1.151 -2.303
SMILES: C[C@H]1CCCC[C@H]2[C@H](B(O)O)[C@H](C)[C@@]2(C(C)(C)C)C1